# Enthalpies of isomers (computed, isolated molecules, 298.15 K, from a machine-learned potential, ±0.013 eV)

## C3H5F2O2P

isomer: enthalpy above the lowest of these (eV)
- O=C(O)[P@@H]CC(F)F: 0.000
- O=C(O)C[P@@H]C(F)F: 0.193

## C4H7N3O3

- N/C=N\OC(=O)CC(N)=O: 0.000
- N/C=N/OC(=O)CC(N)=O: 0.134

## C14H22N2O3S2

- CC(C)[C@@H](C)O[C@H]1CS[C@H](S(=O)(=O)Nc2ccccc2)N1: 0.000
- CC(C)[C@@H](C)O[C@@H]1CS[C@@H](S(=O)(=O)Nc2ccccc2)N1: 0.059
- CC(C)[C@@H](C)O[C@H]1CS[C@@H](S(=O)(=O)Nc2ccccc2)N1: 0.061
- CC(C)[C@@H](C)O[C@@H]1CS[C@H](S(=O)(=O)Nc2ccccc2)N1: 0.117